## Calculated reaction enthalpies from bond strengths (isolated molecules, 298.15 K, bond dissociation enthalpies in kcal/mol, machine-learned potential, ±0.6 kcal/mol)

CC(=O)NCOC(=O)C(O)C(=O)O + S → CC(=O)NCS + O=C(O)C(O)C(=O)O; broken C-O in CC(=O)NCOC(=O)C(O)C(=O)O 88.7, S-H in S 90.9; formed C-S in CC(=O)NCS 69.1, O-H in O=C(O)C(O)C(=O)O 114.7; ΔH 179.6 - 183.8 = -4.2 kcal/mol